Tautomers, calculated (gas phase, 298.15 K, ±0.014 to 0.04 eV)

tautomer A	tautomer B	ΔH (A to B) (eV)	ΔG (A to B) (eV)
Cc1ccc(CC(=O)C(=O)CC=O)cc1	Cc1ccc(C=C(O)C(=O)CC=O)cc1	-0.078	-0.054
Cc1ccc(CC(=O)C(=O)CC=O)cc1	Cc1ccc(CC(=O)C(O)=CC=O)cc1	-0.184	-0.126
Cc1ccc(CC(=O)C(=O)CC=O)cc1	Cc1ccc(C=C(O)C(O)=CC=O)cc1	-0.095	-0.022
Cc1ccc(CC(=O)C(=O)CC=O)cc1	Cc1ccc(C=C(O)C(=O)C=CO)cc1	-0.041	0.024
Nc1ccc(C2CCC(C3CCC3)C2=O)cc1	Nc1ccc(C2CCC(C3CCC3)=C2O)cc1	0.391	0.363
Nc1ccc(C2CCC(C3CCC3)C2=O)cc1	Nc1ccc(C2=C(O)C(C3CCC3)CC2)cc1	0.262	0.235
Oc1ccnc(-c2ccccc2)c1	O=C1C=CN=C(c2ccccc2)C1	0.739	0.711
Oc1ccnc(-c2ccccc2)c1	O=c1cc[nH]c(-c2ccccc2)c1	0.156	0.147
C=CC1CCCC(C(=O)Cc2nn[nH]n2)CC1	C=CC1CCCC(=C(O)C=C2NN=NN2)CC1	1.166	1.128
C=CC1CCCC(C(=O)Cc2nn[nH]n2)CC1	C=CC1CC=C(C(=O)C=C2NNNN2)CCC1	1.866	1.882
C=CC1CCCC(C(=O)Cc2nn[nH]n2)CC1	C=CC1CCCC(=C(O)C=C2N=NNN2)CC1	1.736	1.746
C=CC1CCCC(C(=O)Cc2nn[nH]n2)CC1	C=CC1CCCC(C(O)=Cc2nn[nH]n2)CC1	0.002	0.033
N#Cc1ncn[nH]1	N#Cc1nnc[nH]1	0.232	0.229
N#Cc1ncn[nH]1	N#Cc1nc[nH]n1	-0.053	-0.050
C=C(C)C(=O)CCC(=O)Cl	C=C(C)C(=O)CC=C(O)Cl	0.759	0.791
C=C(C)C(=O)CCC(=O)Cl	C=C(C)C(O)=CC=C(O)Cl	1.103	1.124
C=C(C)C(=O)CCC(=O)Cl	C=C(C)C(O)=CCC(=O)Cl	0.450	0.475
C=C(C)C(=O)CCC(=O)Cl	CC(C)C(=O)C=CC(=O)Cl	0.168	0.153
Nc1cccc(C(=O)NCC(F)(F)F)c1	Nc1cccc(C(O)=NCC(F)(F)F)c1	0.577	0.575
CC(C)C1CCCC1C=O	CC(C)C1CCCC1=CO	0.349	0.342
O=S(=O)(CSc1cn(C=Cn2cccn2)nn1)Nc1nccnn1	O=S(=O)(CSc1cn(C=Cn2cccn2)nn1)N=c1nncc[nH]1	0.580	0.601
O=S(=O)(CSc1cn(C=Cn2cccn2)nn1)Nc1nccnn1	O=S(=O)(CSc1cn(C=Cn2cccn2)nn1)N=c1nccn[nH]1	0.176	0.196
CC(C)CC(=O)Cc1ccc(Cl)cc1	CC(C)CC(O)=Cc1ccc(Cl)cc1	0.328	0.334
CC(C)CC(=O)Cc1ccc(Cl)cc1	CC(C)C=C(O)Cc1ccc(Cl)cc1	0.476	0.467
COP(=O)(OC)Oc1ccc(OC(C)=O)o1	C=C(O)Oc1ccc(OP(=O)(OC)OC)o1	1.159	1.165
CC(=O)NCOC(=O)CN	CC(=O)NCOC(O)=CN	0.980	1.015
CC(=O)NCOC(=O)CN	C=C(O)NCOC(O)C=N	1.932	1.966
CC(=O)NCOC(=O)CN	CC(O)=NCOC(=O)CN	0.520	0.562
CC(=O)NCOC(=O)CN	C=C(O)NCOC(=O)CN	1.070	1.130